**Enthalpies of homolysis (calculated, isolated molecules, 298.15 K, from a machine-learned potential, ±1.8 kJ/mol)**

CNOC(C)=O

bond: radicals formed; enthalpy of homolysis (kJ/mol)
C-H: [CH2]C(=O)ONC + [H]; 413
C-H: [CH2]NOC(C)=O + [H]; 403
C-C: CNO[C]=O + [CH3]; 395
N-H: C[N]OC(C)=O + [H]; 363
C-N: [CH3] + CC(=O)O[NH]; 310
C-O: CN[O] + C[C]=O; 289
N-O: C[NH] + CC([O])=O; 238

Fc1n[nH]nc1F

C-F: [F] + Fc1[c]n[nH]n1; 537
N-H: FC1=N[N]N=C1F + [H]; 436